Calculated isomers (gas phase, 298.15 K, from a machine-learned potential, ±0.019 eV)

C14H19N3OS:

isomer	enthalpy above the lowest of these (eV)
O=C(Nc1cccnc1)[C@H]1NC[C@H]2CC[C@H]2CCS1	0.141
O=C(Nc1cccnc1)[C@H]1NC[C@@H]2CC[C@@H]2CCS1	0.151
O=C(Nc1cccnc1)[C@H]1NC[C@H]2CC[C@@H]2CCS1	0.000
O=C(Nc1cccnc1)[C@H]1NC[C@@H]2CC[C@H]2CCS1	0.045

C10H13NO2:

isomer	enthalpy above the lowest of these (eV)
CC(=O)N[C@H]1CC[C@@H]1c1ccco1	1.281
COC(=O)c1ccnc(C(C)C)c1	0.186
COC(=O)CNCc1ccccc1	0.619
CC(C)(C)c1ccncc1C(=O)O	0.059
C=CC[C@H]1C(=O)NC(=O)[C@@H]1C(=C)C	0.494
CN(CO)C(=O)Cc1ccccc1	0.308
CC(=O)OCNc1cccc(C)c1	0.000
OCC[C@H]1Cc2ccncc2CO1	0.914
CN(C)c1cccc(C(=O)CO)c1	1.002
COC(=O)c1cccc(N(C)C)c1	0.640
COc1ccc(C/N=C/CO)cc1	1.676
C=C/C=C(\NC(C)=O)C(=O)CC=C	1.620